Computed bond strengths (isolated molecules, 298.15 K, from a machine-learned potential, ±0.02 eV)

**NCCC(N)CC(=O)O**

bond	radicals formed	bond dissociation enthalpy (eV)
C-O	NCCC(N)C[C]=O + [OH]	4.748
O-H	NCCC(N)CC([O])=O + [H]	4.709
N-H	[NH]C(CCN)CC(=O)O + [H]	4.390
C-H	NC[CH]C(N)CC(=O)O + [H]	4.295
N-H	[NH]CCC(N)CC(=O)O + [H]	4.237
C-H	NCCC(N)[CH]C(=O)O + [H]	4.141
C-C	[CH2]C(N)CCN + O=[C]O	4.082
C-H	N[CH]CC(N)CC(=O)O + [H]	3.905
C-H	NCC[C](N)CC(=O)O + [H]	3.886
C-N	NCC[CH]CC(=O)O + [NH2]	3.717
C-N	[NH2] + [CH2]CC(N)CC(=O)O	3.680
C-C	[CH2]CN + N[CH]CC(=O)O	3.593
C-C	[CH2]N + [CH2]C(N)CC(=O)O	3.581
C-C	N[CH]CCN + [CH2]C(=O)O	3.492

**Fc1ncccc1Oc1ccccc1**

bond	radicals formed	bond dissociation enthalpy (eV)
C-F	[F] + [c]1ncccc1Oc1ccccc1	5.357
C-H	Fc1nc[c]cc1Oc1ccccc1 + [H]	4.962
C-H	Fc1ncc[c]c1Oc1ccccc1 + [H]	4.957
C-H	Fc1ncccc1Oc1cc[c]cc1 + [H]	4.931
C-H	Fc1ncccc1Oc1[c]cccc1 + [H]	4.922
C-H	Fc1ncccc1Oc1c[c]ccc1 + [H]	4.890
C-H	Fc1n[c]ccc1Oc1ccccc1 + [H]	4.754
C-O	[O]c1cccnc1F + [c]1ccccc1	3.480
C-O	Fc1[c]cccn1 + [O]c1ccccc1	3.461